Computed positions (Å), relaxed molecules. Atoms in the order of the SMILES, hydrogens last

## O=C(O)/C=C\COC(F)(F)F

Bonds of each atom but hydrogen, with their lengths:
O1: C2 1.208
C2: O1 1.208, O3 1.347, C4 1.471
O3: C2 1.347, H12 0.966
C4: C2 1.471, C5 1.336, H13 1.079
C5: C4 1.336, C6 1.492, H14 1.082
C6: C5 1.492, O7 1.440, H15 1.088, H16 1.089
O7: C6 1.440, C8 1.336
C8: O7 1.336, F9 1.321, F10 1.338, F11 1.339
F9: C8 1.321
F10: C8 1.338
F11: C8 1.339

Double bonds: O1=C2, C4=C5

C4=C5 Z: C2 and C6 on the same side

Positions:
O1 1.446 -0.508 1.698
C2 2.133 0.250 1.056
O3 3.390 0.576 1.414
C4 1.725 0.922 -0.187
C5 0.514 0.737 -0.721
C6 -0.560 -0.138 -0.166
O7 -1.671 -0.014 -1.074
C8 -2.744 -0.742 -0.751
F9 -3.676 -0.537 -1.664
F10 -3.248 -0.414 0.444
F11 -2.481 -2.054 -0.706
H12 3.573 0.095 2.231
H13 2.442 1.576 -0.658
H14 0.259 1.253 -1.637
H15 -0.860 0.178 0.831
H16 -0.242 -1.178 -0.111

## [SiH3][C@H]1N[C@@H]1CCl

Bonds of each atom but hydrogen, with their lengths:
Si1: C2 1.858, H7 1.475, H8 1.479, H9 1.475
C2: Si1 1.858, N3 1.490, C4 1.484, H10 1.085
N3: C2 1.490, C4 1.461, H11 1.015
C4: C2 1.484, N3 1.461, C5 1.495, H12 1.084
C5: C4 1.495, Cl6 1.788, H13 1.087, H14 1.086
Cl6: C5 1.788

Positions:
Si1 1.528 -1.482 -0.313
C2 0.126 -0.548 0.470
N3 0.394 0.743 1.165
C4 -0.302 0.745 -0.119
C5 -1.735 1.162 -0.035
Cl6 -2.673 0.441 -1.376
H7 2.246 -2.296 0.686
H8 2.449 -0.465 -0.864
H9 1.043 -2.361 -1.394
H10 -0.656 -1.115 0.965
H11 1.361 1.018 1.027
H12 0.236 1.102 -0.990
H13 -1.846 2.240 -0.118
H14 -2.172 0.819 0.898

## CN(CO)C(=O)CC(C)(C)C

Bonds of each atom but hydrogen, with their lengths:
C1: N2 1.452, H12 1.092, H13 1.087, H14 1.085
N2: C1 1.452, C3 1.450, C5 1.368
C3: N2 1.450, O4 1.405, H15 1.086, H16 1.089
O4: C3 1.405, H17 0.962
C5: N2 1.368, O6 1.226, C7 1.517
O6: C5 1.226
C7: C5 1.517, C8 1.532, H18 1.094, H19 1.095
C8: C7 1.532, C9 1.530, C10 1.527, C11 1.528
C9: C8 1.530, H20 1.091, H21 1.091, H22 1.091
C10: C8 1.527, H23 1.087, H24 1.092, H25 1.092
C11: C8 1.528, H26 1.086, H27 1.091, H28 1.092

Double bond: C5=O6

Positions:
C1 -1.173 -2.425 0.977
N2 -0.087 -2.131 0.059
C3 0.873 -3.183 -0.212
O4 1.980 -3.156 0.652
C5 0.357 -0.863 -0.197
O6 1.460 -0.694 -0.705
C7 -0.577 0.274 0.171
C8 -0.139 1.691 -0.214
C9 -1.258 2.634 0.232
C10 0.035 1.817 -1.726
C11 1.150 2.085 0.505
H12 -0.843 -2.409 2.018
H13 -1.560 -3.416 0.753
H14 -1.984 -1.715 0.855
H15 0.376 -4.137 -0.062
H16 1.190 -3.088 -1.249
H17 2.478 -2.372 0.400
H18 -1.551 0.068 -0.282
H19 -0.734 0.234 1.254
H20 -2.199 2.388 -0.262
H21 -1.414 2.578 1.310
H22 -1.006 3.665 -0.019
H23 0.837 1.176 -2.084
H24 -0.887 1.546 -2.244
H25 0.271 2.850 -1.988
H26 1.980 1.457 0.195
H27 1.396 3.124 0.280
H28 1.030 1.999 1.587